A distorted molecule, calculated positions (Å) and forces (eV/Å, ±0.009). Atoms in the order of the SMILES, hydrogens last

**NCCOC(=S)Cc1ccc(Cl)cc1**

Energy above the relaxed shape: 0.272 eV

Positions:
N1 0.007 -0.896 2.669
C2 0.044 0.469 3.116
C3 -0.675 1.469 2.226
O4 0.030 1.423 0.958
C5 -0.488 1.986 -0.076
S6 -1.900 2.825 -0.119
C7 0.372 1.683 -1.292
C8 0.354 0.193 -1.597
C9 1.373 -0.613 -1.081
C10 1.367 -1.977 -1.330
C11 0.260 -2.530 -2.052
Cl12 0.243 -4.244 -2.281
C13 -0.747 -1.729 -2.524
C14 -0.701 -0.371 -2.295
H15 0.409 -0.963 1.722
H16 -0.942 -1.220 2.594
H17 -0.424 0.521 4.164
H18 1.089 0.760 3.293
H19 -0.672 2.439 2.641
H20 -1.708 1.181 2.026
H21 1.420 2.025 -1.058
H22 -0.033 2.277 -2.149
H23 2.197 -0.165 -0.562
H24 2.121 -2.630 -0.959
H25 -1.542 -2.177 -3.076
H26 -1.487 0.293 -2.679

Forces:
N1 0.569 -0.397 -0.888
C2 -0.532 0.493 1.846
C3 0.233 -1.588 -0.388
O4 0.556 -0.373 1.816
C5 -0.801 0.577 -1.556
S6 0.295 -0.083 -0.060
C7 0.242 0.748 -0.558
C8 0.212 0.689 0.539
C9 -0.182 -0.388 -0.658
C10 -1.687 -0.151 -0.643
C11 1.824 0.198 1.124
Cl12 -0.131 0.035 -0.127
C13 -0.177 -0.386 -0.206
C14 -0.241 1.037 -0.178
H15 -0.278 0.018 0.677
H16 -0.249 -0.101 0.002
H17 0.455 -0.037 -1.467
H18 -0.258 0.049 -0.328
H19 0.148 1.278 0.203
H20 0.033 -0.043 0.099
H21 -0.992 -0.348 -0.307
H22 0.445 -0.513 0.713
H23 0.204 0.119 0.252
H24 0.440 -0.296 0.145
H25 -0.430 -0.120 -0.227
H26 0.305 -0.415 0.177